Electron affinities of radicals, computed (gas phase, 298.15 K, from a machine-learned potential, ±0.5 kcal/mol)

| radical | anion | electron affinity (kcal/mol) |
| --- | --- | --- |
| CS(=O)(=O)C[C](O)C#N | CS(=O)(=O)C[C-](O)C#N | 44.0 |
| [CH2]S(=O)(=O)CC(O)C#N | [CH2-]S(=O)(=O)CC(O)C#N | 70.0 |
| CS(=O)(=O)[CH]C(O)C#N | CS(=O)(=O)[CH-]C(O)C#N | 70.1 |
| [NH]C(=O)c1cccc(CCl)c1 | [NH-]C(=O)c1cccc(CCl)c1 | 74.1 |
| NC[N]C(=O)OCBr | NC[N-]C(=O)OCBr | 76.9 |
| CS(=O)(=O)CC([O])C#N | CS(=O)(=O)CC([O-])C#N | 85.7 |